**Geometry (computed, gas phase, Å, at the energy minimum)**

**O=CCC(=O)NCS, C4H7NO2S**

Rotational constants (GHz): 2.955, 0.980, 0.826

15
O=CCC(=O)NCS C4H7NO2S
O 1.543 1.757 -0.921
C 1.320 0.923 -1.768
C 0.274 -0.154 -1.698
C -0.387 -0.500 -0.374
O -0.935 -1.581 -0.235
N -0.373 0.449 0.588
C -0.914 0.144 1.885
S 0.121 -0.953 2.904
H 1.903 0.927 -2.704
H 0.689 -1.076 -2.106
H -0.518 0.138 -2.396
H 0.276 1.215 0.471
H -1.022 1.066 2.448
H -1.887 -0.319 1.760
H -0.091 -2.035 2.145

**CC#C/C=N\OC(=O)Cc1ccc([N+](=O)[O-])cc1, C12H10N2O4**

Rotational constants (GHz): 0.693, 0.296, 0.232

28
CC#C/C=N\OC(=O)Cc1ccc([N+](=O)[O-])cc1 C12H10N2O4
C -0.375 2.341 -1.993
C 0.528 2.350 -0.849
C 1.273 2.348 0.102
C 2.170 2.392 1.204
N 2.344 1.483 2.094
O 1.469 0.412 1.821
C 1.689 -0.677 2.611
O 2.546 -0.783 3.433
C 0.657 -1.747 2.292
C -0.103 -1.520 1.016
C -1.333 -0.865 1.031
C -1.997 -0.573 -0.152
C -1.409 -0.952 -1.348
N -2.079 -0.602 -2.604
O -1.536 -0.932 -3.649
O -3.131 0.017 -2.533
C -0.199 -1.627 -1.399
C 0.447 -1.909 -0.205
H -1.398 2.148 -1.671
H -0.087 1.560 -2.697
H -0.351 3.296 -2.512
H 2.796 3.263 1.346
H 1.194 -2.694 2.277
H -0.020 -1.778 3.146
H -1.767 -0.563 1.974
H -2.944 -0.057 -0.159
H 0.218 -1.910 -2.352
H 1.399 -2.423 -0.223

**CO[C@@](C)(O)O[C@H](Oc1ncc(C)nn1)c1cnccn1, C12H15N5O4**

Rotational constants (GHz): 0.456, 0.215, 0.163

36
CO[C@@](C)(O)O[C@H](Oc1ncc(C)nn1)c1cnccn1 C12H15N5O4
C -1.682 1.961 2.671
O -0.956 1.751 1.471
C 0.301 1.139 1.643
C 1.285 2.019 2.377
O 0.195 -0.064 2.312
O 0.804 0.971 0.333
C -0.106 0.530 -0.632
O 0.556 -0.435 -1.446
C 0.660 -1.676 -0.974
N 1.264 -2.526 -1.820
C 1.344 -3.758 -1.379
C 0.833 -4.140 -0.122
C 0.916 -5.546 0.378
N 0.270 -3.236 0.656
N 0.184 -1.970 0.223
C -0.507 1.636 -1.572
C 0.193 2.837 -1.642
N -0.158 3.806 -2.488
C -1.220 3.557 -3.254
C -1.923 2.360 -3.176
N -1.571 1.390 -2.333
H -1.239 2.763 3.264
H -1.728 1.049 3.262
H -2.683 2.255 2.371
H 1.280 3.016 1.944
H 1.018 2.070 3.429
H 2.275 1.583 2.290
H 0.017 -0.767 1.660
H -0.995 0.088 -0.188
H 1.827 -4.484 -2.023
H 0.379 -6.225 -0.284
H 0.480 -5.602 1.371
H 1.952 -5.879 0.427
H 1.044 3.013 -1.002
H -1.522 4.332 -3.945
H -2.788 2.182 -3.800